**Computed geometry (isolated molecules, Å, at the energy minimum)**

25
C7H15NO2
H -1.169 -0.846 2.371
H 3.515 -0.069 -0.283
H -2.980 -1.312 -0.908
H -3.006 0.749 0.504
H 1.138 1.832 -0.406
H -3.464 -0.695 1.380
H 2.441 1.805 -1.586
C -1.530 0.082 1.930
C 1.161 0.103 -1.716
N -1.106 -0.439 -1.042
H 0.631 0.574 -2.545
H 1.738 -0.675 1.024
H 1.901 -0.577 -2.137
C 2.836 0.663 0.169
H -0.672 0.583 1.483
C -2.619 -0.192 0.904
C 1.872 1.184 -0.891
H -1.352 0.320 -1.651
H -1.726 -1.998 0.128
C -2.147 -1.068 -0.249
H 3.441 1.494 0.529
H -1.905 0.717 2.732
O 0.598 -1.622 -0.146
O 2.199 0.125 1.307
C 0.204 -0.737 -0.900
SMILES: CCCNC(=O)CCCO

26
C11H12FNO
C -0.062 1.901 -0.060
H -0.887 2.870 1.667
C -0.122 -1.743 -1.112
H -1.226 0.917 -1.573
F 2.860 -3.640 -0.400
H 0.098 1.464 2.038
C -0.354 -1.125 0.118
C -1.507 -0.173 0.280
H -2.428 -0.625 -0.093
C 0.900 2.177 -0.942
C 0.959 -2.594 -1.297
H 0.825 1.861 -1.973
C 0.012 2.327 1.376
H -0.798 -1.561 -1.938
H 0.354 -0.923 2.132
N -2.490 1.969 -0.261
C 0.522 -1.384 1.169
H 1.788 2.720 -0.649
O -3.244 1.987 -1.202
H -1.664 0.060 1.334
H 2.296 -2.442 1.815
C 1.810 -2.820 -0.229
H 0.878 2.964 1.540
H 1.145 -3.080 -2.243
C 1.611 -2.235 1.006
C -1.274 1.130 -0.503
SMILES: C=C(C)[C@@H](Cc1ccc(F)cc1)N=O

51
C20H27N3O
H -0.497 1.297 -3.167
H -1.886 -2.219 3.178
O 0.840 -2.994 -1.041
H 2.192 -1.286 0.902
C 2.635 2.956 -0.461
H -2.784 -0.913 2.401
C -2.596 0.975 -3.256
H -3.081 -0.044 -0.161
C -2.705 0.295 -1.110
H 1.982 0.492 -2.651
C 1.940 3.736 -2.611
C 0.368 -0.728 -0.169
H 1.486 -0.532 2.895
C -1.384 0.560 -1.412
H -1.486 -1.420 0.551
H -0.703 -3.328 1.898
H 0.989 -1.321 -2.152
C -0.627 -0.630 2.346
C -0.020 -3.614 -0.104
H 0.361 -4.622 0.046
H -1.030 1.304 3.189
H 1.701 4.536 -3.300
C -0.478 -1.377 0.979
H 0.967 -2.874 1.620
C -0.781 0.889 2.211
H 0.362 -0.333 4.233
C 2.650 0.491 -0.023
C 2.077 1.492 -2.249
C -3.468 0.554 -2.281
H -1.031 -3.682 -0.525
H -4.532 0.446 -2.394
H 2.950 3.140 0.558
H -2.770 1.280 -4.272
N 1.804 2.490 -3.085
C 2.452 1.654 -0.911
C 0.540 -0.881 3.307
H 0.641 -1.934 3.566
H 3.620 0.445 0.461
C 2.371 4.016 -1.324
N -1.339 0.968 -2.722
H -1.580 1.162 1.521
C -0.035 -2.833 1.192
H -0.674 -1.786 -1.736
H -0.101 1.273 -0.030
H 2.486 5.040 -1.000
N -0.176 0.523 -0.694
H -2.044 -0.664 3.983
C 1.798 -0.507 0.261
C 0.355 -1.713 -1.361
C -1.910 -1.143 3.012
H 0.150 1.361 1.894
SMILES: CC(C)(C)[C@@H]1CCOC[C@@]1(/C=C\c1cccnc1)Nc1ccc[nH]1

51
C20H27N3O
C 1.802 0.285 0.227
H 4.150 -1.005 0.799
C -1.719 -1.878 -3.568
C -2.657 -2.804 -3.999
H 3.470 -2.438 1.559
C -2.061 3.015 0.936
H 1.110 -2.667 2.001
C -1.514 -1.698 -2.200
C -3.592 1.752 2.005
C -3.359 -3.533 -3.047
H 2.949 2.143 -1.568
H 0.514 2.147 1.605
H 0.666 -2.307 0.332
H 3.125 -2.098 -0.138
H 2.338 -1.209 3.363
H -4.102 -4.259 -3.348
C -0.620 -0.128 -0.505
C -0.545 -0.714 -1.705
H -2.093 -2.447 -0.266
H 3.811 1.064 0.479
H -1.585 3.817 0.399
O 1.345 3.029 -0.630
H 2.612 1.891 1.447
C 2.787 1.440 0.469
H 2.050 -0.144 -0.752
H -0.522 2.446 -1.142
H -2.846 -2.960 -5.051
C 2.014 -0.863 1.266
C 0.858 -1.863 1.307
H -2.165 0.265 2.517
H -1.475 -0.344 0.123
C 3.266 -1.641 0.842
H -0.058 -1.392 1.661
N -2.381 1.114 2.030
H 1.387 0.243 3.034
C -2.257 -2.510 -1.335
N -0.107 1.397 1.331
H -1.156 -1.289 -4.280
N -3.163 -3.402 -1.732
H 3.141 0.240 2.785
H 0.782 1.582 -1.976
C 0.372 0.870 0.034
H 0.274 -0.483 -2.378
C -1.437 1.871 1.383
C 2.668 2.528 -0.579
H -4.195 3.663 1.140
H -4.463 1.314 2.458
C -3.425 2.936 1.331
H 3.311 3.374 -0.344
C 0.462 2.001 -1.015
C 2.232 -0.353 2.695
SMILES: CC(C)(C)[C@@H]1CCOC[C@]1(/C=C/c1cccnc1)Nc1ccc[nH]1

51
C20H27N3O
C -2.581 1.280 -0.222
C -3.194 1.379 1.030
C 0.772 0.667 0.006
N 0.965 -1.777 -0.118
C 2.886 0.457 -1.480
C -3.182 3.657 0.994
C 1.147 0.531 2.515
H 0.563 2.994 -1.446
C 1.460 1.012 -1.358
C 0.667 0.542 -2.580
H 0.580 -0.544 -2.637
H -3.104 -0.403 -1.497
C -2.600 3.680 -0.268
H -3.461 0.476 1.566
C -2.305 2.474 -0.887
H 2.062 2.832 -2.369
H -0.342 0.948 -2.593
H 2.557 0.011 1.022
H 2.119 2.958 -0.613
C 0.607 -3.078 0.281
H 0.402 1.305 2.738
C 1.782 0.763 1.159
N 0.829 -3.470 1.572
H 3.269 0.683 -2.476
C -0.502 -0.789 1.590
C 0.095 -4.157 -0.406
H -3.421 4.580 1.506
H 3.559 0.918 -0.759
H 0.013 1.440 0.165
H 1.896 0.534 3.304
H 1.221 -1.785 -1.094
H -1.859 2.457 -1.872
C -1.239 -0.829 -0.720
O 0.519 -0.741 2.560
N -3.487 2.529 1.639
H 2.260 1.745 1.159
H -0.351 -6.232 0.316
C -2.316 -0.042 -0.843
C 0.008 -0.680 0.139
H -1.203 0.032 1.758
C 0.002 -5.236 0.519
C 0.445 -4.774 1.733
H 1.180 0.875 -3.484
H -1.033 -1.730 1.723
H 0.517 -5.262 2.689
H 2.935 -0.621 -1.334
H -2.387 4.622 -0.752
C 1.555 2.540 -1.448
H -1.276 -1.770 -1.260
H -0.167 -4.171 -1.450
H 1.140 -2.829 2.285
SMILES: CC(C)(C)[C@@H]1CCOC[C@]1(/C=C\c1cccnc1)Nc1ccc[nH]1

37
C14H17ClN2O3
O 2.535 -0.338 -2.121
C -1.036 0.090 -1.584
H -4.351 -2.979 -0.416
O 4.159 0.966 -1.502
C -1.191 -2.294 -2.396
H 0.173 -0.923 2.497
H -1.637 0.826 -2.118
H -1.468 -4.340 -2.998
C 2.511 2.404 0.363
Cl 2.584 -0.475 1.253
C -0.440 -0.184 1.982
H 1.763 1.299 3.179
C 1.353 0.592 0.499
H 3.456 2.100 0.804
H -1.134 1.827 2.340
H -0.056 0.023 -2.065
C 0.021 -0.139 0.518
N 2.997 0.605 -1.493
H 1.278 1.749 -1.340
H 0.924 2.850 3.129
H 0.118 -1.157 0.134
H -0.280 -2.161 -2.965
C 1.278 1.957 1.187
C -1.706 -1.258 -1.629
C 0.989 1.867 2.663
C -1.854 -3.518 -2.409
O -0.921 0.589 -0.257
C -2.866 -1.506 -0.899
H 2.557 3.436 0.029
H -3.298 -0.735 -0.276
C 2.027 1.355 -0.657
C -0.375 1.153 2.743
N -2.966 -3.765 -1.715
H -1.465 -0.556 1.988
H -0.641 0.965 3.784
H 0.412 2.436 0.719
C -3.450 -2.762 -0.975
SMILES: O=[N+]([O-])[C@@H]1C[C@@H]2CCC[C@@H](OCc3ccncc3)[C@]21Cl